# Electron affinities of radicals, calculated (gas phase, 298.15 K, machine-learned potential, ±0.5 kcal/mol)

| radical | anion | electron affinity (kcal/mol) |
| --- | --- | --- |
| CCCOC(=O)[C](N)O | CCCOC(=O)[C-](N)O | 18.2 |
| CCCOC(=O)C([NH])O | CCCOC(=O)C([NH-])O | 40.6 |
| CCCOC(=O)C(N)[O] | CCCOC(=O)C(N)[O-] | 59.4 |